**Calculated isomers of C6H12O3S (gas phase, 298.15 K, ±0.2 kcal/mol)**

isomer	relative enthalpy (kcal/mol)
CO[C@H](C)O[C@H]1CCSO1	0.0
CO[C@H](C)O[C@@H]1CCSO1	0.1